**Bonds broken and formed (calculated, isolated molecules, 298.15 K, bond dissociation enthalpies in kJ/mol, from a machine-learned potential, ±2 kJ/mol)**

O=Cc1cc2cccc(C3CC3)c2[nH]1 + Br (hydrogen bromide) → Brc1cc2cccc(C3CC3)c2[nH]1 + C=O (formaldehyde)
Broken: C-C in O=Cc1cc2cccc(C3CC3)c2[nH]1 456.4, Br-H in Br (hydrogen bromide) 364.7
Formed: C-Br in Brc1cc2cccc(C3CC3)c2[nH]1 363.3, C-H in C=O (formaldehyde) 368.5
ΔH = 821.1 - 731.8 = 89.3 kJ/mol

CC(=O)OC1CC(S)OC1=O + Br (hydrogen bromide) → CBr (bromomethane) + O=COC1CC(S)OC1=O
Broken: C-C in CC(=O)OC1CC(S)OC1=O 401.0, Br-H in Br (hydrogen bromide) 364.7
Formed: C-Br in CBr (bromomethane) 293.5, C-H in O=COC1CC(S)OC1=O 417.9
ΔH = 765.7 - 711.4 = 54.3 kJ/mol

CC(C)C1C=C1 + C (methane) → CC1=CC1C(C)C + [H][H] (hydrogen)
Broken: C-H in CC(C)C1C=C1 450.3, C-H in C (methane) 438.0
Formed: C-C in CC1=CC1C(C)C 421.7, H-H in [H][H] (hydrogen) 435.4
ΔH = 888.3 - 857.1 = 31.2 kJ/mol